Computed vibrations (isolated molecules, harmonic):

NN[C@@H]1CC[C@@]2(C(N)=O)[C@@H](C(F)F)CN[C@H]12, C9H16F2N4O:

Frequencies (harmonic, cm-1): 38, 70, 84, 101, 123, 153, 159, 198, 224, 251, 294, 297, 315, 347, 354, 385, 422, 441, 502, 530, 554, 590, 620, 660, 689, 702, 746, 760, 795, 823, 851, 873, 884, 928, 940, 973, 987, 1001, 1011, 1031, 1063, 1089, 1093, 1109, 1134, 1144, 1168, 1187, 1204, 1212, 1232, 1244, 1258, 1280, 1291, 1314, 1317, 1323, 1333, 1346, 1367, 1381, 1400, 1415, 1423, 1428, 1433, 1489, 1503, 1516, 1521, 1599, 1662, 1745, 2965, 3049, 3070, 3078, 3083, 3088, 3106, 3112, 3124, 3149, 3460, 3466, 3489, 3533, 3584, 3682
Zero-point energy: 170.1 kcal/mol
Entropy at 298.15 K (vibrations below 60 cm^-1 counted as 60): 503.3 J/(mol K)
Rotational constants (GHz): 0.849, 0.408, 0.397

NN[C@@H]1CC[C@@]2(CC[C@@H]3CCOC3)CCCC[C@@H]2C1, C16H30N2O:

Frequencies (harmonic, cm-1): 7, 37, 48, 72, 90, 113, 120, 155, 161, 176, 214, 256, 272, 283, 298, 329, 336, 345, 362, 370, 423, 437, 463, 483, 495, 508, 525, 579, 602, 695, 718, 765, 781, 800, 816, 820, 843, 844, 854, 872, 882, 917, 931, 937, 941, 951, 974, 982, 992, 1008, 1021, 1033, 1040, 1051, 1054, 1079, 1088, 1104, 1112, 1116, 1137, 1149, 1160, 1166, 1176, 1180, 1183, 1210, 1221, 1227, 1232, 1242, 1254, 1263, 1284, 1292, 1297, 1301, 1306, 1312, 1327, 1332, 1346, 1353, 1355, 1367, 1368, 1374, 1381, 1384, 1387, 1389, 1398, 1404, 1406, 1414, 1418, 1481, 1486, 1493, 1494, 1497, 1501, 1503, 1507, 1510, 1515, 1518, 1527, 1538, 1681, 2892, 2963, 2991, 3006, 3012, 3014, 3018, 3021, 3026, 3028, 3030, 3031, 3055, 3057, 3059, 3064, 3068, 3068, 3071, 3072, 3072, 3076, 3081, 3082, 3086, 3113, 3120, 3418, 3520, 3565
Zero-point energy: 285.2 kcal/mol
Entropy at 298.15 K (vibrations below 60 cm^-1 counted as 60): 572.8 J/(mol K)
Rotational constants (GHz): 0.436, 0.285, 0.215

NN[C@@H]1CC[C@@]2(CC[C@@H]3CCOC3)CCCC[C@H]2C1, C16H30N2O:

Frequencies (harmonic, cm-1): 13, 31, 44, 70, 78, 111, 120, 152, 174, 185, 205, 224, 253, 263, 284, 307, 337, 350, 365, 388, 415, 432, 457, 467, 476, 500, 558, 568, 629, 651, 687, 720, 762, 792, 800, 819, 830, 842, 876, 882, 889, 917, 940, 947, 956, 968, 976, 980, 995, 1007, 1020, 1035, 1046, 1060, 1064, 1075, 1091, 1093, 1109, 1120, 1132, 1140, 1147, 1160, 1180, 1185, 1200, 1217, 1222, 1241, 1242, 1259, 1266, 1277, 1290, 1292, 1298, 1302, 1304, 1314, 1322, 1332, 1340, 1342, 1345, 1357, 1364, 1375, 1378, 1382, 1391, 1391, 1395, 1402, 1406, 1408, 1413, 1482, 1484, 1489, 1494, 1495, 1500, 1501, 1504, 1506, 1511, 1514, 1515, 1533, 1672, 2965, 2986, 2999, 3000, 3011, 3014, 3015, 3021, 3026, 3027, 3030, 3036, 3039, 3052, 3054, 3056, 3066, 3069, 3072, 3073, 3075, 3077, 3082, 3086, 3105, 3114, 3124, 3440, 3469, 3583
Zero-point energy: 285.0 kcal/mol
Entropy at 298.15 K (vibrations below 60 cm^-1 counted as 60): 579.3 J/(mol K)
Rotational constants (GHz): 0.498, 0.201, 0.160